# Calculated conformers (isolated molecules, atoms numbered as in the SMILES, hydrogens last, ±0.004 eV)

## O=C(C[C@@H]1CCc2onnc2C1)[C@@H]1O[C@@H]1C(=O)O

conformer: shape | energy above the lowest (eV)
- 1: O1-C2-C3-C4 103°; C2-C3-C4-C5 -67°; O1-C2-C13-O14 -2°; O14-C15-C16-O17 175°; C15-C16-O18-H30 -6°; hydrogen bond O18-H···O1 2.25 Å; hydrogen bond O18-H···O14 2.17 Å | 0.000
- 2: O1-C2-C3-C4 -8°; C2-C3-C4-C5 -71°; O1-C2-C13-O14 159°; O14-C15-C16-O17 155°; C15-C16-O18-H30 -178° | 0.073
- 3: O1-C2-C3-C4 -3°; C2-C3-C4-C5 -73°; O1-C2-C13-O14 5°; O14-C15-C16-O17 169°; C15-C16-O18-H30 -8°; hydrogen bond O18-H···O1 2.14 Å; hydrogen bond O18-H···O14 2.22 Å | 0.075
- 4: O1-C2-C3-C4 10°; C2-C3-C4-C5 -161°; O1-C2-C13-O14 10°; O14-C15-C16-O17 164°; C15-C16-O18-H30 -9°; hydrogen bond O18-H···O1 2.01 Å; hydrogen bond O18-H···O14 2.28 Å | 0.113

## O=C(O)[C@H]1O[C@@H]1C(=O)C[C@H]1CCc2onnc2C1

- 1: O1-C2-O3-H19 0°; O1-C2-C4-O5 -30°; O5-C6-C7-O8 -33°; C6-C7-C9-C10 -178°; C7-C9-C10-C11 72° | 0.000
- 2: O1-C2-O3-H19 0°; O1-C2-C4-O5 -30°; O5-C6-C7-O8 -28°; C6-C7-C9-C10 170°; C7-C9-C10-C11 169° | 0.020
- 3: O1-C2-O3-H19 -1°; O1-C2-C4-O5 -32°; O5-C6-C7-O8 -114°; C6-C7-C9-C10 176°; C7-C9-C10-C11 167° | 0.083

## O=C(O[C@H](F)C[N+](=O)[O-])c1noc(Br)n1

- 1: O1-C2-O3-C4 2°; C2-O3-C4-F5 -89°; O3-C4-C6-N7 -66°; C4-C6-N7-O8 153°; O1-C2-C10-N11 180° | 0.000
- 2: O1-C2-O3-C4 2°; C2-O3-C4-F5 -88°; O3-C4-C6-N7 -65°; C4-C6-N7-O8 152°; O1-C2-C10-N11 -1° | 0.018
- 3: O1-C2-O3-C4 -1°; C2-O3-C4-F5 -81°; O3-C4-C6-N7 -178°; C4-C6-N7-O8 -135°; O1-C2-C10-N11 -173° | 0.021
- 4: O1-C2-O3-C4 -1°; C2-O3-C4-F5 -81°; O3-C4-C6-N7 -178°; C4-C6-N7-O8 -136°; O1-C2-C10-N11 9° | 0.041
- 5: O1-C2-O3-C4 -5°; C2-O3-C4-F5 -156°; O3-C4-C6-N7 178°; C4-C6-N7-O8 42°; O1-C2-C10-N11 -176° | 0.078

## CSc1cc(P(C)C)no1

- 1: C1-S2-C3-C4 -167°; C4-C5-P6-C7 -70° | 0.000
- 2: C1-S2-C3-C4 172°; C4-C5-P6-C7 -69° | 0.002
- 3: C1-S2-C3-C4 1°; C4-C5-P6-C7 -138° | 0.031

## O=C1O[C@H](C2CC2)C[C@H]1C(F)(F)F

- 1: O3-C4-C5-C6 153°; C8-C9-C10-F11 -63° | 0.000
- 2: O3-C4-C5-C6 38°; C8-C9-C10-F11 -175° | 0.016
- 3: O3-C4-C5-C6 150°; C8-C9-C10-F11 -175° | 0.023
- 4: O3-C4-C5-C6 -76°; C8-C9-C10-F11 178° | 0.056
- 5: O3-C4-C5-C6 -98°; C8-C9-C10-F11 -175° | 0.062

## O=C1O[C@H](C2CC2)C[C@@H]1C(F)(F)F

- 1: O3-C4-C5-C6 84°; C8-C9-C10-F11 56° | 0.000
- 2: O3-C4-C5-C6 33°; C8-C9-C10-F11 56° | 0.013
- 3: O3-C4-C5-C6 -147°; C8-C9-C10-F11 175° | 0.043
- 4: O3-C4-C5-C6 150°; C8-C9-C10-F11 -59° | 0.044